# Conformers (computed, isolated molecules, atoms numbered as in the SMILES, hydrogens last, machine-learned potential, ±0.004 eV)

## CO[C@H]1C[C@@H](F)CC[C@@H](CB(O)O)S1

| conformer | shape | relative energy (eV) |
| --- | --- | --- |
| 1 | C1-O2-C3-C4 163°; C8-C9-C10-B11 -170°; C9-C10-B11-O12 41°; C10-B11-O12-H29 179°; C10-B11-O13-H30 4° | 0.000 |
| 2 | C1-O2-C3-C4 165°; C8-C9-C10-B11 -168°; C9-C10-B11-O12 -24°; C10-B11-O12-H29 -6°; C10-B11-O13-H30 178° | 0.052 |
| 3 | C1-O2-C3-C4 -58°; C8-C9-C10-B11 -166°; C9-C10-B11-O12 146°; C10-B11-O12-H29 -1°; C10-B11-O13-H30 -5° | 0.154 |
| 4 | C1-O2-C3-C4 167°; C8-C9-C10-B11 -173°; C9-C10-B11-O12 -136°; C10-B11-O12-H29 -178°; C10-B11-O13-H30 -179° | 0.220 |
| 5 | C1-O2-C3-C4 96°; C8-C9-C10-B11 -170°; C9-C10-B11-O12 -143°; C10-B11-O12-H29 -179°; C10-B11-O13-H30 180° | 0.259 |

## CO[C@H]1C[C@H](F)N[C@]1(OC(=O)n1cnnn1)[C@H](C=O)NC#N

| conformer | shape | relative energy (eV) |
| --- | --- | --- |
| 1 | C1-O2-C3-C4 71°; N7-C8-O9-C10 57°; C8-O9-C10-O11 1°; O9-C10-N12-C13 -178°; N7-C8-C17-C18 62° | 0.000 |
| 2 | C1-O2-C3-C4 73°; N7-C8-O9-C10 59°; C8-O9-C10-O11 -14°; O9-C10-N12-C13 -10°; N7-C8-C17-C18 -55°; hydrogen bond N20-H···O19 2.08 Å | 0.020 |
| 3 | C1-O2-C3-C4 86°; N7-C8-O9-C10 -173°; C8-O9-C10-O11 32°; O9-C10-N12-C13 9°; N7-C8-C17-C18 63° | 0.114 |
| 4 | C1-O2-C3-C4 86°; N7-C8-O9-C10 -45°; C8-O9-C10-O11 3°; O9-C10-N12-C13 6°; N7-C8-C17-C18 75°; hydrogen bond N7-H···O11 2.11 Å | 0.120 |
| 5 | C1-O2-C3-C4 77°; N7-C8-O9-C10 56°; C8-O9-C10-O11 7°; O9-C10-N12-C13 -172°; N7-C8-C17-C18 -51°; hydrogen bond N20-H···O19 2.08 Å | 0.168 |

## CO[C@H]1C[C@H](F)N[C@]1(OC(=O)n1cnnn1)[C@@H](C=O)NC#N

| conformer | shape | relative energy (eV) |
| --- | --- | --- |
| 1 | C1-O2-C3-C4 82°; N7-C8-O9-C10 -162°; C8-O9-C10-O11 18°; O9-C10-N12-C13 -174°; N7-C8-C17-C18 78°; hydrogen bond N20-H···O11 2.01 Å | 0.000 |
| 2 | C1-O2-C3-C4 162°; N7-C8-O9-C10 52°; C8-O9-C10-O11 1°; O9-C10-N12-C13 -179°; N7-C8-C17-C18 -56° | 0.028 |
| 3 | C1-O2-C3-C4 72°; N7-C8-O9-C10 52°; C8-O9-C10-O11 13°; O9-C10-N12-C13 -171°; N7-C8-C17-C18 -57° | 0.034 |
| 4 | C1-O2-C3-C4 75°; N7-C8-O9-C10 -58°; C8-O9-C10-O11 2°; O9-C10-N12-C13 174°; N7-C8-C17-C18 180° | 0.047 |
| 5 | C1-O2-C3-C4 64°; N7-C8-O9-C10 58°; C8-O9-C10-O11 -3°; O9-C10-N12-C13 -4°; N7-C8-C17-C18 60°; hydrogen bond N7-H···O19 2.18 Å; hydrogen bond N20-H···O2 2.20 Å | 0.053 |

## CO[C@H]1C[C@H](F)N[C@@]1(OC(=O)n1cnnn1)[C@@H](C=O)NC#N

| conformer | shape | relative energy (eV) |
| --- | --- | --- |
| 1 | C1-O2-C3-C4 73°; N7-C8-O9-C10 32°; C8-O9-C10-O11 8°; O9-C10-N12-C13 -180°; N7-C8-C17-C18 -175°; hydrogen bond N7-H···O11 2.22 Å; hydrogen bond N20-H···O19 2.09 Å | 0.000 |
| 2 | C1-O2-C3-C4 78°; N7-C8-O9-C10 49°; C8-O9-C10-O11 16°; O9-C10-N12-C13 -178°; N7-C8-C17-C18 -165°; hydrogen bond N20-H···O11 2.17 Å | 0.011 |
| 3 | C1-O2-C3-C4 150°; N7-C8-O9-C10 42°; C8-O9-C10-O11 -1°; O9-C10-N12-C13 -178°; N7-C8-C17-C18 -65°; hydrogen bond N7-H···O11 2.15 Å; hydrogen bond N20-H···O2 2.20 Å | 0.092 |
| 4 | C1-O2-C3-C4 66°; N7-C8-O9-C10 59°; C8-O9-C10-O11 -2°; O9-C10-N12-C13 -3°; N7-C8-C17-C18 68°; hydrogen bond N20-H···O2 2.21 Å | 0.120 |
| 5 | C1-O2-C3-C4 71°; N7-C8-O9-C10 51°; C8-O9-C10-O11 7°; O9-C10-N12-C13 2°; N7-C8-C17-C18 49°; hydrogen bond N7-H···O11 2.30 Å; hydrogen bond N20-H···O2 2.20 Å | 0.144 |

## CO[C@H]1C[C@H](N(C)C(F)F)N[C@@]1(F)Sc1cccc(N)n1

| conformer | shape | relative energy (eV) |
| --- | --- | --- |
| 1 | C1-O2-C3-C4 169°; C4-C5-N6-C7 -54°; C5-N6-C8-F9 164°; N11-C12-S14-C15 -57°; C12-S14-C15-C16 -165°; hydrogen bond N11-H···N21 2.08 Å | 0.000 |
| 2 | C1-O2-C3-C4 168°; C4-C5-N6-C7 155°; C5-N6-C8-F9 -93°; N11-C12-S14-C15 -59°; C12-S14-C15-C16 -163°; hydrogen bond N11-H···N21 2.06 Å | 0.065 |
| 3 | C1-O2-C3-C4 170°; C4-C5-N6-C7 -59°; C5-N6-C8-F9 -52°; N11-C12-S14-C15 -53°; C12-S14-C15-C16 -129°; hydrogen bond N11-H···N21 1.99 Å | 0.093 |
| 4 | C1-O2-C3-C4 71°; C4-C5-N6-C7 -52°; C5-N6-C8-F9 -60°; N11-C12-S14-C15 -49°; C12-S14-C15-C16 177°; hydrogen bond N11-H···N21 2.08 Å | 0.102 |
| 5 | C1-O2-C3-C4 91°; C4-C5-N6-C7 -50°; C5-N6-C8-F9 -77°; N11-C12-S14-C15 172°; C12-S14-C15-C16 -174° | 0.111 |

## CO[C@H]1C[C@@H](N(C)C(F)F)N[C@]1(F)Sc1cccc(N)n1

| conformer | shape | relative energy (eV) |
| --- | --- | --- |
| 1 | C1-O2-C3-C4 172°; C4-C5-N6-C7 70°; C5-N6-C8-F9 -56°; N11-C12-S14-C15 -64°; C12-S14-C15-C16 -149° | 0.000 |
| 2 | C1-O2-C3-C4 76°; C4-C5-N6-C7 73°; C5-N6-C8-F9 63°; N11-C12-S14-C15 -62°; C12-S14-C15-C16 -148° | 0.064 |
| 3 | C1-O2-C3-C4 74°; C4-C5-N6-C7 71°; C5-N6-C8-F9 -55°; N11-C12-S14-C15 48°; C12-S14-C15-C16 136°; hydrogen bond N11-H···N21 1.98 Å | 0.145 |
| 4 | C1-O2-C3-C4 161°; C4-C5-N6-C7 71°; C5-N6-C8-F9 -56°; N11-C12-S14-C15 180°; C12-S14-C15-C16 -85° | 0.173 |
| 5 | C1-O2-C3-C4 172°; C4-C5-N6-C7 164°; C5-N6-C8-F9 63°; N11-C12-S14-C15 -66°; C12-S14-C15-C16 -134° | 0.242 |